# Heats of reaction, computed (gas phase, 298.15 K, ±0.7 kcal/mol)

reaction	type	reaction enthalpy (kcal/mol)	ΔG (kcal/mol)
C=CCOC(C=C)OC(C)=O + [H][H] → C=CC(OCCC)OC(C)=O	hydrogenation of the C=C bond	-31.5	-23.3
C=CCOC(C=C)OC(C)=O + Br → C=CCOC(CCBr)OC(C)=O	addition of hydrogen bromide to the C=C bond	-19.3	-8.3
C=CCOC(C=C)OC(C)=O + Cl → C=CC(OCCCCl)OC(C)=O	addition of hydrogen chloride to the C=C bond	-15.7	-5.4
C=CCOC(C=C)OC(C)=O + Cl → C=CCOC(CCCl)OC(C)=O	addition of hydrogen chloride to the C=C bond	-17.4	-6.0
C=CCOC(C=C)OC(C)=O + O → C=CCOC(CCO)OC(C)=O	addition of water to the C=C bond	-11.0	1.1
C=CCOC(C=C)OC(C)=O + C=CC=C → C=CC(OCC1CC=CCC1)OC(C)=O	Diels-Alder reaction with 1,3-butadiene	-41.1	-26.5
C=CCOC(C=C)OC(C)=O + BrBr → C=CC(OCC(Br)CBr)OC(C)=O	addition of bromine to the C=C bond	-30.1	-18.3
C=CCOC(C=C)OC(C)=O + [H][H] → C=CCOC(CC)OC(C)=O	hydrogenation of the C=C bond	-32.6	-24.5